Heats of reaction, calculated (gas phase, 298.15 K, ±0.6 kcal/mol):

| reaction | type | heat of reaction (kcal/mol) |
| --- | --- | --- |
| CC(=O)OCCc1cccs1 + ClCl (chlorine) -> CC(=O)OCCc1sccc1Cl + Cl (hydrogen chloride) | chlorination of the aromatic ring | -29.1 |
| CC(=O)OCCc1cccs1 + ClCl (chlorine) -> CC(=O)OC(Cl)Cc1cccs1 + Cl (hydrogen chloride) | chlorination of a saturated carbon | -30.7 |
| CC(=O)OCCc1ccncc1 + ClCl (chlorine) -> CC(=O)OC(Cl)Cc1ccncc1 + Cl (hydrogen chloride) | chlorination of a saturated carbon | -30.5 |
| CC(=O)OCCc1ccncc1 + ClCl (chlorine) -> CC(=O)OCCc1ccncc1Cl + Cl (hydrogen chloride) | chlorination of the aromatic ring | -29.4 |
| CC(C)(C)CCC#N + O (water) -> CC(C)(C)CCC(N)=O | addition of water to the C≡N bond | -16.4 |
| CC(C)(C)CCC#N + ClCl (chlorine) -> CC(C)(C)CC(Cl)C#N + Cl (hydrogen chloride) | chlorination of a saturated carbon | -23.1 |
| CC(C)(C)CCC(=O)O -> CCC(C)(C)C + O=C=O (carbon dioxide) | loss of carbon dioxide | -6.4 |
| CC(C)(C)CCC(=O)O + C (methane) -> CC(C)(C)C (neopentane) + CCC(=O)O (propionic acid) | exchange of groups with methane | 1.3 |
| CC(C)(C)CCCN + ClCl (chlorine) -> CC(C)(C)CC(Cl)CN + Cl (hydrogen chloride) | chlorination of a saturated carbon | -31.3 |
| CC(C)(C)CCCN + ClCl (chlorine) -> CC(C)(C)C(Cl)CCN + Cl (hydrogen chloride) | chlorination of a saturated carbon | -31.7 |
| CC(C)(C)CCCO -> CC(C)(C)CCC=O + [H][H] (hydrogen) | loss of hydrogen from the alcohol | 16.1 |
| CC(C)(C)CCCO + ClCl (chlorine) -> CC(C)(C)CCC(O)Cl + Cl (hydrogen chloride) | chlorination of a saturated carbon | -35.3 |
| CC(C)(C)CCCc1ccccc1 + O[N+](=O)[O-] (nitric acid) -> CC(C)(C)CCCc1cccc([N+](=O)[O-])c1 + O (water) | nitration of the aromatic ring with nitric acid | -31.1 |
| CC(C)(C)CCCc1ccccc1 + C (methane) -> CC(C)(C)C (neopentane) + CCCc1ccccc1 | exchange of groups with methane | 1.6 |
| CC(C)(C)CCCl + C (methane) -> CC(C)C (isobutane) + CCCCl | exchange of groups with methane | 3.9 |
| CC(C)(C)CCCl + ClCl (chlorine) -> CC(C)(CCl)CCCl + Cl (hydrogen chloride) | chlorination of a saturated carbon | -28.7 |